## Conformers, computed (isolated molecules, atoms numbered as in the SMILES, hydrogens last, ±0.004 eV)

### C1CCN[C@@H]2SCO[C@H]2CC1

conformer,shape,energy above the lowest (eV)
1,differs in other angles,0.000
2,differs in other angles,0.047
3,differs in other angles,0.064
4,differs in other angles,0.075
5,differs in other angles,0.138

### C1CCNOCC1

conformer,shape,energy above the lowest (eV)
1,differs in other angles,0.000
2,differs in other angles,0.051
3,differs in other angles,0.265
4,differs in other angles,0.299